One bond to hydrogen stretched or pressed, computed positions (Å) and forces (eV/Å, ±0.009). Atoms in the order of the SMILES, hydrogens last

| molecule | bond | relaxed length (Å) | length (Å) | force on H, away from its neighbour (eV/Å) | energy above the relaxed shape (eV) |
| --- | --- | --- | --- | --- | --- |
| CC#CC[C@H](C#N)P(C)C | C4–H15 | 1.09 | 1.00 | 3.69 | 0.15 |
| CCC(=O)N(C)CC(N)=O | C6–H18 | 1.09 | 1.31 | -3.86 | 0.52 |

## CC#CC[C@H](C#N)P(C)C

C1: at (-2.85, -3.46, 0.80); force (0.01, 0.00, -0.02)
C2: at (-1.77, -2.48, 0.91); force (-0.01, 0.01, 0.00)
C3: at (-0.87, -1.67, 1.00); force (-0.04, -0.07, -0.06)
C4: at (0.19, -0.67, 1.05); force (-0.30, -1.17, -3.27)
C5: at (-0.10, 0.53, 0.14); force (-0.01, -0.04, -0.06)
C6: at (-0.15, 0.14, -1.26); force (-0.01, 0.02, 0.01)
N7: at (-0.13, -0.13, -2.39); force (0.00, 0.00, -0.01)
P8: at (1.15, 1.90, 0.44); force (0.02, 0.00, -0.01)
C9: at (0.61, 3.08, -0.86); force (0.01, 0.02, 0.02)
C10: at (2.62, 1.19, -0.40); force (-0.01, 0.01, 0.01)
H11: at (-2.45, -4.47, 0.79); force (0.00, 0.00, 0.00)
H12: at (-3.41, -3.30, -0.11); force (0.00, 0.00, 0.00)
H13: at (-3.53, -3.37, 1.64); force (-0.01, 0.00, 0.01)
H14: at (1.14, -1.13, 0.77); force (-0.03, -0.01, -0.05)
H15: at (0.29, -0.33, 1.99); force (0.37, 1.25, 3.45)
H16: at (-1.07, 0.95, 0.41); force (0.01, 0.00, 0.00)
H17: at (0.56, 2.62, -1.84); force (0.00, -0.01, -0.01)
H18: at (-0.36, 3.49, -0.60); force (0.00, 0.00, 0.00)
H19: at (1.33, 3.90, -0.89); force (-0.01, -0.01, 0.00)
H20: at (3.38, 1.97, -0.46); force (0.00, 0.00, 0.00)
H21: at (3.03, 0.37, 0.19); force (0.00, 0.00, 0.00)
H22: at (2.39, 0.83, -1.40); force (0.00, 0.00, -0.01)

## CCC(=O)N(C)CC(N)=O

C1: at (1.43, -1.44, 2.37); force (0.01, 0.02, 0.02)
C2: at (1.47, -0.81, 0.99); force (-0.01, -0.03, -0.02)
C3: at (0.08, -0.56, 0.45); force (0.01, -0.08, 0.09)
O4: at (-0.92, -0.71, 1.16); force (0.05, 0.02, -0.05)
N5: at (-0.04, -0.16, -0.84); force (0.12, 0.09, -0.33)
C6: at (1.05, 0.27, -1.69); force (-0.16, -1.90, -2.62)
C7: at (-1.38, 0.07, -1.37); force (-0.02, 0.01, 0.00)
C8: at (-1.85, 1.48, -1.07); force (0.00, 0.02, -0.03)
N9: at (-2.28, 1.66, 0.20); force (0.01, -0.01, 0.02)
O10: at (-1.82, 2.36, -1.92); force (0.00, -0.03, 0.03)
H11: at (0.89, -0.81, 3.07); force (0.00, -0.01, 0.00)
H12: at (2.44, -1.59, 2.74); force (0.00, 0.00, 0.00)
H13: at (0.93, -2.41, 2.34); force (-0.01, 0.00, 0.00)
H14: at (2.00, 0.14, 1.03); force (0.01, 0.02, 0.00)
H15: at (2.02, -1.44, 0.29); force (-0.01, 0.01, 0.00)
H16: at (2.00, 0.15, -1.19); force (0.01, -0.13, -0.13)
H17: at (0.92, 1.32, -1.96); force (-0.04, -0.14, -0.21)
H18: at (1.06, -0.44, -2.79); force (0.01, 2.12, 3.23)
H19: at (-2.05, -0.67, -0.93); force (0.01, 0.01, 0.00)
H20: at (-1.35, -0.05, -2.45); force (0.01, -0.01, 0.01)
H21: at (-2.48, 2.60, 0.50); force (0.00, 0.00, 0.00)
H22: at (-2.12, 0.93, 0.88); force (-0.01, 0.02, -0.02)